**Bond strengths (calculated, gas phase, 298.15 K, machine-learned potential, ±0.02 eV)**

CC(=O)c1cc(Br)ccn1

| bond | radicals formed | bond dissociation enthalpy (eV) |
| --- | --- | --- |
| C-C | [CH3] + O=[C]c1cc(Br)ccn1 | 3.861 |
| C-C | C[C]=O + Brc1c[c]ncc1 | 4.066 |
| C-Br | CC(=O)c1c[c]ccn1 + [Br] | 3.504 |
| C-H | [CH2]C(=O)c1cc(Br)ccn1 + [H] | 4.145 |
| C-H | CC(=O)c1[c]c(Br)ccn1 + [H] | 5.047 |
| C-H | CC(=O)c1cc(Br)[c]cn1 + [H] | 4.985 |
| C-H | CC(=O)c1cc(Br)c[c]n1 + [H] | 4.683 |

CC(=O)CNS(=O)(=O)c1cccc(CO)c1

| bond | radicals formed | bond dissociation enthalpy (eV) |
| --- | --- | --- |
| C-C | [CH3] + O=[C]CNS(=O)(=O)c1cccc(CO)c1 | 3.793 |
| C-C | C[C]=O + [CH2]NS(=O)(=O)c1cccc(CO)c1 | 3.525 |
| C-N | [CH2]C(C)=O + [NH]S(=O)(=O)c1cccc(CO)c1 | 3.721 |
| N-S | CC(=O)C[NH] + O=[S](=O)c1cccc(CO)c1 | 3.294 |
| C-S | CC(=O)CN[S](=O)=O + OCc1c[c]ccc1 | 3.754 |
| C-C | CC(=O)CNS(=O)(=O)c1c[c]ccc1 + [CH2]O | 4.356 |
| C-O | [CH2]c1cccc(S(=O)(=O)NCC(C)=O)c1 + [OH] | 3.575 |
| C-H | [CH2]C(=O)CNS(=O)(=O)c1cccc(CO)c1 + [H] | 4.218 |
| C-H | CC(=O)[CH]NS(=O)(=O)c1cccc(CO)c1 + [H] | 3.634 |
| N-H | CC(=O)C[N]S(=O)(=O)c1cccc(CO)c1 + [H] | 4.635 |
| C-H | CC(=O)CNS(=O)(=O)c1[c]ccc(CO)c1 + [H] | 4.957 |
| C-H | CC(=O)CNS(=O)(=O)c1c[c]cc(CO)c1 + [H] | 4.911 |
| C-H | CC(=O)CNS(=O)(=O)c1cc[c]c(CO)c1 + [H] | 4.899 |
| C-H | CC(=O)CNS(=O)(=O)c1cccc([CH]O)c1 + [H] | 3.679 |
| O-H | CC(=O)CNS(=O)(=O)c1cccc(C[O])c1 + [H] | 4.561 |
| C-H | CC(=O)CNS(=O)(=O)c1[c]c(CO)ccc1 + [H] | 4.898 |

CN(CBr)C(=O)CF

| bond | radicals formed | bond dissociation enthalpy (eV) |
| --- | --- | --- |
| C-N | [CH3] + O=C(CF)[N]CBr | 4.094 |
| C-N | C[N]C(=O)CF + [CH2]Br | 3.970 |
| C-Br | [CH2]N(C)C(=O)CF + [Br] | 2.826 |
| C-N | C[N]CBr + O=[C]CF | 4.001 |
| C-C | CN([C]=O)CBr + [CH2]F | 3.686 |
| C-F | [CH2]C(=O)N(C)CBr + [F] | 4.561 |
| C-H | [CH2]N(CBr)C(=O)CF + [H] | 4.162 |
| C-H | CN([CH]Br)C(=O)CF + [H] | 4.209 |
| C-H | CN(CBr)C(=O)[CH]F + [H] | 4.117 |

NC1CC=CCC1

| bond | radicals formed | bond dissociation enthalpy (eV) |
| --- | --- | --- |
| C-N | [NH2] + [CH]1CC=CCC1 | 3.753 |
| N-H | [NH]C1CC=CCC1 + [H] | 4.361 |
| C-H | N[C]1CC=CCC1 + [H] | 3.959 |
| C-H | NC1[CH]C=CCC1 + [H] | 3.674 |
| C-H | NC1C[C]=CCC1 + [H] | 4.742 |
| C-H | NC1CC=[C]CC1 + [H] | 4.758 |
| C-H | NC1C[CH]C=CC1 + [H] | 3.641 |
| C-H | NC1[CH]CC=CC1 + [H] | 4.318 |

CON1CC1C#N

| bond | radicals formed | bond dissociation enthalpy (eV) |
| --- | --- | --- |
| C-O | [CH3] + N#CC1CN1[O] | 3.004 |
| N-O | C[O] + N#CC1C[N]1 | 2.353 |
| C-C | CON1[CH]C1 + [C]#N | 5.366 |
| C-H | [CH2]ON1CC1C#N + [H] | 4.283 |
| C-H | CON1[CH]C1C#N + [H] | 4.596 |
| C-H | CON1C[C]1C#N + [H] | 4.404 |

CCN1CCC(C(C)=O)CC1=O

| bond | radicals formed | bond dissociation enthalpy (eV) |
| --- | --- | --- |
| C-C | [CH3] + [CH2]N1CCC(C(C)=O)CC1=O | 3.615 |
| C-N | [CH2]C + CC(=O)C1CC[N]C(=O)C1 | 4.027 |
| C-C | CCN1CC[CH]CC1=O + C[C]=O | 3.555 |
| C-C | CCN1CCC([C]=O)CC1=O + [CH3] | 3.682 |
| C-H | [CH2]CN1CCC(C(C)=O)CC1=O + [H] | 4.424 |
| C-H | C[CH]N1CCC(C(C)=O)CC1=O + [H] | 4.084 |
| C-H | CCN1[CH]CC(C(C)=O)CC1=O + [H] | 3.918 |
| C-H | CCN1C[CH]C(C(C)=O)CC1=O + [H] | 4.322 |
| C-H | CCN1CC[C](C(C)=O)CC1=O + [H] | 3.841 |
| C-H | [CH2]C(=O)C1CCN(CC)C(=O)C1 + [H] | 4.162 |
| C-H | CCN1CCC(C(C)=O)[CH]C1=O + [H] | 4.057 |